Computed conformers (gas phase, atoms numbered as in the SMILES, hydrogens last, ±0.004 eV):

COC/C(=N/CCl)OC

conformer  shape                                                                     ΔE (eV)
1          C1-O2-C3-C4 -67°; O2-C3-C4-N5 115°; C4-N5-C6-Cl7 80°; C3-C4-O8-C9 -13°    0.000
2          C1-O2-C3-C4 -68°; O2-C3-C4-N5 120°; C4-N5-C6-Cl7 -75°; C3-C4-O8-C9 -18°   0.013
3          C1-O2-C3-C4 -68°; O2-C3-C4-N5 115°; C4-N5-C6-Cl7 -175°; C3-C4-O8-C9 -12°  0.028
4          C1-O2-C3-C4 -179°; O2-C3-C4-N5 120°; C4-N5-C6-Cl7 -78°; C3-C4-O8-C9 -2°   0.063

COC/C(=N\CCl)OC

conformer  shape                                                                     ΔE (eV)
1          C1-O2-C3-C4 66°; O2-C3-C4-N5 66°; C4-N5-C6-Cl7 85°; C3-C4-O8-C9 -179°     0.000
2          C1-O2-C3-C4 179°; O2-C3-C4-N5 -67°; C4-N5-C6-Cl7 -82°; C3-C4-O8-C9 179°   0.019
3          C1-O2-C3-C4 -66°; O2-C3-C4-N5 -46°; C4-N5-C6-Cl7 -146°; C3-C4-O8-C9 177°  0.025
4          C1-O2-C3-C4 67°; O2-C3-C4-N5 -141°; C4-N5-C6-Cl7 79°; C3-C4-O8-C9 179°    0.057
5          C1-O2-C3-C4 74°; O2-C3-C4-N5 -163°; C4-N5-C6-Cl7 82°; C3-C4-O8-C9 179°    0.061

COC/C(=N/CF)OC

conformer  shape                                                                   ΔE (eV)
1          C1-O2-C3-C4 69°; O2-C3-C4-N5 -115°; C4-N5-C6-F7 178°; C3-C4-O8-C9 13°   0.000
2          C1-O2-C3-C4 -178°; O2-C3-C4-N5 119°; C4-N5-C6-F7 -178°; C3-C4-O8-C9 0°  0.053
3          C1-O2-C3-C4 -65°; O2-C3-C4-N5 116°; C4-N5-C6-F7 75°; C3-C4-O8-C9 -14°   0.093
4          C1-O2-C3-C4 67°; O2-C3-C4-N5 -119°; C4-N5-C6-F7 67°; C3-C4-O8-C9 17°    0.101